**Electron affinities of radicals, computed (isolated molecules, 298.15 K, machine-learned potential, ±1.8 kJ/mol)**

radical,anion,electron affinity (kJ/mol)
COC[N]CO,COC[N-]CO,168.3
COCNC[O],COCNC[O-],202.0
[O-][O+]=C[CH]Cl,[O-][O+]=C[CH-]Cl,209.2